## Electron affinities of radicals, calculated (gas phase, 298.15 K, from a machine-learned potential, ±0.5 kcal/mol)

radical,anion,electron affinity (kcal/mol)
[CH2]C(=O)N1CC(C=C)CC1=O,C=CC1CC(=O)N(C([CH2-])=O)C1,46.7
C=CC1[CH]C(=O)N(C(C)=O)C1,C=CC1[CH-]C(=O)N(C(C)=O)C1,52.0
C=CC1[CH]C(=O)N(C(=O)O)C1,C=CC1[CH-]C(=O)N(C(=O)O)C1,62.4
C=CC1CC(=O)N(C([O])=O)C1,C=CC1CC(=O)N(C(=O)[O-])C1,87.9